Reaction enthalpies from bond strengths, computed (gas phase, 298.15 K, bond dissociation enthalpies in kJ/mol, ±2 kJ/mol):

CC(=O)COC(=O)C(O)C(C)C + water (O) → CC(C)C(O)C(=O)O + CC(=O)CO
Broken: C-O in CC(=O)COC(=O)C(O)C(C)C 422.7, O-H in water (O) 496.4
Formed: C-O in CC(C)C(O)C(=O)O 462.5, O-H in CC(=O)CO 450.9
ΔH = 919.1 - 913.4 = 5.7 kJ/mol

CSCCC(C)CN + hydrogen bromide (Br) → CSCBr + CC(C)CN
Broken: C-C in CSCCC(C)CN 340.1, Br-H in hydrogen bromide (Br) 364.7
Formed: C-Br in CSCBr 262.0, C-H in CC(C)CN 424.9
ΔH = 704.8 - 686.9 = 17.9 kJ/mol

OCc1cnc[nH]1 + hydrogen ([H][H]) → methanol (CO) + imidazole (c1c[nH]cn1)
Broken: C-C in OCc1cnc[nH]1 453.3, H-H in hydrogen ([H][H]) 435.4
Formed: C-H in methanol (CO) 401.6, C-H in imidazole (c1c[nH]cn1) 503.6
ΔH = 888.7 - 905.2 = -16.5 kJ/mol

NC(=O)C(=O)c1ccncc1 + hydrogen sulfide (S) → Sc1ccncc1 + NC(=O)C=O
Broken: C-C in NC(=O)C(=O)c1ccncc1 413.9, S-H in hydrogen sulfide (S) 380.5
Formed: C-S in Sc1ccncc1 366.7, C-H in NC(=O)C=O 389.5
ΔH = 794.4 - 756.2 = 38.2 kJ/mol

CSCC(=O)C[N+](=O)[O-] + hydrogen sulfide (S) → O=C(CS)C[N+](=O)[O-] + methanethiol (CS)
Broken: C-S in CSCC(=O)C[N+](=O)[O-] 279.2, S-H in hydrogen sulfide (S) 380.5
Formed: C-S in O=C(CS)C[N+](=O)[O-] 280.4, S-H in methanethiol (CS) 360.3
ΔH = 659.7 - 640.7 = 19.0 kJ/mol